# Calculated geometry and vibrations of OCC[C@H]1N[C@@H]1Oc1ccccc1, C10H13NO2 (gas phase, Å, at the energy minimum)

Vibrational wavenumbers, cm⁻¹: 38, 42, 79, 103, 163, 184, 242, 253, 323, 392, 420, 429, 498, 518, 545, 582, 618, 637, 704, 764, 768, 826, 840, 875, 892, 910, 930, 982, 999, 1000, 1017, 1034, 1046, 1084, 1098, 1105, 1119, 1140, 1171, 1181, 1194, 1234, 1255, 1270, 1276, 1289, 1328, 1342, 1360, 1385, 1389, 1467, 1476, 1493, 1498, 1527, 1533, 1640, 1653, 2987, 3043, 3089, 3093, 3147, 3158, 3186, 3193, 3205, 3210, 3215, 3512, 3730
Zero-point energy: 5.947 eV
Entropy at 298.15 K (vibrations below 60 cm^-1 counted as 60): 450.5 J/(mol K)
Rotational constants (GHz): 2.675, 0.326, 0.300

26
OCC[C@H]1N[C@@H]1Oc1ccccc1
O 0.4869 2.5580 -3.2756
C -0.0209 3.4766 -2.3282
C 0.3336 3.0768 -0.9033
C -0.4354 1.8633 -0.4563
N -0.1911 0.6121 -1.2406
C 0.2058 0.7028 0.1630
O -0.5490 0.0211 1.1054
C -0.2491 -1.3103 1.2712
C 0.5929 -2.0198 0.4223
C 0.8235 -3.3712 0.6764
C 0.2204 -4.0065 1.7522
C -0.6264 -3.2817 2.5880
C -0.8623 -1.9363 2.3531
H 0.3661 1.6762 -2.9028
H -1.1095 3.5724 -2.4237
H 0.4154 4.4459 -2.5652
H 1.4058 2.8786 -0.8582
H 0.1189 3.9012 -0.2206
H -1.4629 2.0250 -0.1546
H -1.0529 0.0788 -1.2918
H 1.2744 0.6795 0.3424
H 1.0508 -1.5410 -0.4309
H 1.4772 -3.9253 0.0179
H 0.4035 -5.0544 1.9390
H -1.1037 -3.7655 3.4283
H -1.5119 -1.3566 2.9925